**Bond strengths (computed, gas phase, 298.15 K, ±2 kJ/mol)**

CSC1CCCCCC1

{"bond": "C-S", "radicals_formed": "C[S] + [CH]1CCCCCC1", "bond_dissociation_enthalpy_kj_per_mol": 293}
{"bond": "C-S", "radicals_formed": "[CH3] (methyl radical) + [S]C1CCCCCC1", "bond_dissociation_enthalpy_kj_per_mol": 309}
{"bond": "C-H", "radicals_formed": "CS[C]1CCCCCC1 + [H] (hydrogen atom)", "bond_dissociation_enthalpy_kj_per_mol": 376}
{"bond": "C-H", "radicals_formed": "[CH2]SC1CCCCCC1 + [H] (hydrogen atom)", "bond_dissociation_enthalpy_kj_per_mol": 390}
{"bond": "C-H", "radicals_formed": "CSC1[CH]CCCCC1 + [H] (hydrogen atom)", "bond_dissociation_enthalpy_kj_per_mol": 400}
{"bond": "C-H", "radicals_formed": "CSC1C[CH]CCCC1 + [H] (hydrogen atom)", "bond_dissociation_enthalpy_kj_per_mol": 404}
{"bond": "C-H", "radicals_formed": "CSC1CC[CH]CCC1 + [H] (hydrogen atom)", "bond_dissociation_enthalpy_kj_per_mol": 404}

c1ccc2cc(COCc3ccnnc3)ccc2c1

{"bond": "C-O", "radicals_formed": "[CH2]c1ccc2ccccc2c1 + [O]Cc1ccnnc1", "bond_dissociation_enthalpy_kj_per_mol": 310}
{"bond": "C-O", "radicals_formed": "[O]Cc1ccc2ccccc2c1 + [CH2]c1ccnnc1", "bond_dissociation_enthalpy_kj_per_mol": 313}
{"bond": "C-H", "radicals_formed": "[CH](OCc1ccc2ccccc2c1)c1ccnnc1 + [H] (hydrogen atom)", "bond_dissociation_enthalpy_kj_per_mol": 350}
{"bond": "C-H", "radicals_formed": "[CH](OCc1ccnnc1)c1ccc2ccccc2c1 + [H] (hydrogen atom)", "bond_dissociation_enthalpy_kj_per_mol": 354}
{"bond": "C-C", "radicals_formed": "[CH2]OCc1ccc2ccccc2c1 + [c]1ccnnc1", "bond_dissociation_enthalpy_kj_per_mol": 417}
{"bond": "C-C", "radicals_formed": "[c]1ccc2ccccc2c1 + [CH2]OCc1ccnnc1", "bond_dissociation_enthalpy_kj_per_mol": 425}
{"bond": "C-H", "radicals_formed": "[c]1nnccc1COCc1ccc2ccccc2c1 + [H] (hydrogen atom)", "bond_dissociation_enthalpy_kj_per_mol": 455}
{"bond": "C-H", "radicals_formed": "[c]1cc(COCc2ccc3ccccc3c2)cnn1 + [H] (hydrogen atom)", "bond_dissociation_enthalpy_kj_per_mol": 455}
{"bond": "C-H", "radicals_formed": "[c]1cnncc1COCc1ccc2ccccc2c1 + [H] (hydrogen atom)", "bond_dissociation_enthalpy_kj_per_mol": 467}
{"bond": "C-H", "radicals_formed": "[c]1ccc2ccc(COCc3ccnnc3)cc2c1 + [H] (hydrogen atom)", "bond_dissociation_enthalpy_kj_per_mol": 472}
{"bond": "C-H", "radicals_formed": "[c]1ccc2cc(COCc3ccnnc3)ccc2c1 + [H] (hydrogen atom)", "bond_dissociation_enthalpy_kj_per_mol": 472}
{"bond": "C-H", "radicals_formed": "[c]1c(COCc2ccnnc2)ccc2ccccc12 + [H] (hydrogen atom)", "bond_dissociation_enthalpy_kj_per_mol": 473}
{"bond": "C-H", "radicals_formed": "[c]1cccc2ccc(COCc3ccnnc3)cc12 + [H] (hydrogen atom)", "bond_dissociation_enthalpy_kj_per_mol": 473}
{"bond": "C-H", "radicals_formed": "[c]1cc(COCc2ccnnc2)cc2ccccc12 + [H] (hydrogen atom)", "bond_dissociation_enthalpy_kj_per_mol": 474}
{"bond": "C-H", "radicals_formed": "[c]1cc2ccccc2cc1COCc1ccnnc1 + [H] (hydrogen atom)", "bond_dissociation_enthalpy_kj_per_mol": 474}
{"bond": "C-H", "radicals_formed": "[c]1cccc2cc(COCc3ccnnc3)ccc12 + [H] (hydrogen atom)", "bond_dissociation_enthalpy_kj_per_mol": 475}

CCCC#CCCC

{"bond": "C-C", "radicals_formed": "[CH2]C (ethyl radical) + [CH2]C#CCCC", "bond_dissociation_enthalpy_kj_per_mol": 325}
{"bond": "C-H", "radicals_formed": "CC[CH]C#CCCC + [H] (hydrogen atom)", "bond_dissociation_enthalpy_kj_per_mol": 372}
{"bond": "C-C", "radicals_formed": "[CH3] (methyl radical) + [CH2]CC#CCCC", "bond_dissociation_enthalpy_kj_per_mol": 379}
{"bond": "C-H", "radicals_formed": "C[CH]CC#CCCC + [H] (hydrogen atom)", "bond_dissociation_enthalpy_kj_per_mol": 418}
{"bond": "C-H", "radicals_formed": "[CH2]CCC#CCCC + [H] (hydrogen atom)", "bond_dissociation_enthalpy_kj_per_mol": 425}
{"bond": "C-C", "radicals_formed": "[CH2]CC + [C]#CCCC", "bond_dissociation_enthalpy_kj_per_mol": 521}

O=C(O)N[N+](=O)[O-]

{"bond": "N-N", "radicals_formed": "[NH]C(=O)O + O=[N+][O-]", "bond_dissociation_enthalpy_kj_per_mol": 206}
{"bond": "C-N", "radicals_formed": "O=[C]O + [NH][N+](=O)[O-]", "bond_dissociation_enthalpy_kj_per_mol": 394}
{"bond": "C-O", "radicals_formed": "O=[C]N[N+](=O)[O-] + [OH] (hydroxyl radical)", "bond_dissociation_enthalpy_kj_per_mol": 458}
{"bond": "N-H", "radicals_formed": "O=C(O)[N][N+](=O)[O-] + [H] (hydrogen atom)", "bond_dissociation_enthalpy_kj_per_mol": 458}
{"bond": "O-H", "radicals_formed": "[O]C(=O)N[N+](=O)[O-] + [H] (hydrogen atom)", "bond_dissociation_enthalpy_kj_per_mol": 476}

CC(=O)c1nc(Cl)co1

{"bond": "C-C", "radicals_formed": "[CH3] (methyl radical) + O=[C]c1nc(Cl)co1", "bond_dissociation_enthalpy_kj_per_mol": 375}
{"bond": "C-H", "radicals_formed": "[CH2]C(=O)c1nc(Cl)co1 + [H] (hydrogen atom)", "bond_dissociation_enthalpy_kj_per_mol": 400}
{"bond": "C-Cl", "radicals_formed": "CC(=O)c1n[c]co1 + [Cl] (chlorine atom)", "bond_dissociation_enthalpy_kj_per_mol": 418}
{"bond": "C-C", "radicals_formed": "C[C]=O (acetyl radical) + Clc1co[c]n1", "bond_dissociation_enthalpy_kj_per_mol": 433}
{"bond": "C-H", "radicals_formed": "CC(=O)c1nc(Cl)[c]o1 + [H] (hydrogen atom)", "bond_dissociation_enthalpy_kj_per_mol": 515}

NS(=O)(=O)C1CCCCC1C(=O)C#CC(O)C1CCCCC1

{"bond": "C-C", "radicals_formed": "NS(=O)(=O)C1CCCCC1C(=O)C#C[CH]O + [CH]1CCCCC1", "bond_dissociation_enthalpy_kj_per_mol": 295}
{"bond": "N-S", "radicals_formed": "[NH2] (amino radical) + O=C(C#CC(O)C1CCCCC1)C1CCCCC1[S](=O)=O", "bond_dissociation_enthalpy_kj_per_mol": 310}
{"bond": "C-S", "radicals_formed": "N[S](=O)=O + O=C(C#CC(O)C1CCCCC1)C1[CH]CCCC1", "bond_dissociation_enthalpy_kj_per_mol": 311}
{"bond": "C-H", "radicals_formed": "NS(=O)(=O)C1CCCCC1C(=O)C#C[C](O)C1CCCCC1 + [H] (hydrogen atom)", "bond_dissociation_enthalpy_kj_per_mol": 331}
{"bond": "C-C", "radicals_formed": "NS(=O)(=O)C1[CH]CCCC1 + O=[C]C#CC(O)C1CCCCC1", "bond_dissociation_enthalpy_kj_per_mol": 339}
{"bond": "C-O", "radicals_formed": "NS(=O)(=O)C1CCCCC1C(=O)C#C[CH]C1CCCCC1 + [OH] (hydroxyl radical)", "bond_dissociation_enthalpy_kj_per_mol": 343}
{"bond": "C-H", "radicals_formed": "NS(=O)(=O)C1CCCC[C]1C(=O)C#CC(O)C1CCCCC1 + [H] (hydrogen atom)", "bond_dissociation_enthalpy_kj_per_mol": 365}
{"bond": "C-H", "radicals_formed": "NS(=O)(=O)C1CCCCC1C(=O)C#CC(O)C1[CH]CCCC1 + [H] (hydrogen atom)", "bond_dissociation_enthalpy_kj_per_mol": 399}
{"bond": "C-H", "radicals_formed": "NS(=O)(=O)[C]1CCCCC1C(=O)C#CC(O)C1CCCCC1 + [H] (hydrogen atom)", "bond_dissociation_enthalpy_kj_per_mol": 403}
{"bond": "C-H", "radicals_formed": "NS(=O)(=O)C1CCC[CH]C1C(=O)C#CC(O)C1CCCCC1 + [H] (hydrogen atom)", "bond_dissociation_enthalpy_kj_per_mol": 407}
{"bond": "C-H", "radicals_formed": "NS(=O)(=O)C1CCCCC1C(=O)C#CC(O)C1C[CH]CCC1 + [H] (hydrogen atom)", "bond_dissociation_enthalpy_kj_per_mol": 412}
{"bond": "C-H", "radicals_formed": "NS(=O)(=O)C1CC[CH]CC1C(=O)C#CC(O)C1CCCCC1 + [H] (hydrogen atom)", "bond_dissociation_enthalpy_kj_per_mol": 413}
{"bond": "C-H", "radicals_formed": "NS(=O)(=O)C1C[CH]CCC1C(=O)C#CC(O)C1CCCCC1 + [H] (hydrogen atom)", "bond_dissociation_enthalpy_kj_per_mol": 414}
{"bond": "C-H", "radicals_formed": "NS(=O)(=O)C1CCCCC1C(=O)C#CC(O)C1CC[CH]CC1 + [H] (hydrogen atom)", "bond_dissociation_enthalpy_kj_per_mol": 424}
{"bond": "C-H", "radicals_formed": "NS(=O)(=O)C1CCCCC1C(=O)C#CC(O)[C]1CCCCC1 + [H] (hydrogen atom)", "bond_dissociation_enthalpy_kj_per_mol": 424}
{"bond": "C-H", "radicals_formed": "NS(=O)(=O)C1[CH]CCCC1C(=O)C#CC(O)C1CCCCC1 + [H] (hydrogen atom)", "bond_dissociation_enthalpy_kj_per_mol": 432}
{"bond": "N-H", "radicals_formed": "[NH]S(=O)(=O)C1CCCCC1C(=O)C#CC(O)C1CCCCC1 + [H] (hydrogen atom)", "bond_dissociation_enthalpy_kj_per_mol": 441}
{"bond": "O-H", "radicals_formed": "NS(=O)(=O)C1CCCCC1C(=O)C#CC([O])C1CCCCC1 + [H] (hydrogen atom)", "bond_dissociation_enthalpy_kj_per_mol": 456}
{"bond": "C-C", "radicals_formed": "NS(=O)(=O)C1CCCCC1[C]=O + [C]#CC(O)C1CCCCC1", "bond_dissociation_enthalpy_kj_per_mol": 487}
{"bond": "C-C", "radicals_formed": "[C]#CC(=O)C1CCCCC1S(N)(=O)=O + O[CH]C1CCCCC1", "bond_dissociation_enthalpy_kj_per_mol": 499}